Boat cut from germanium, Ge14H22, heated, 1.5 ps at each temperature, calculated:

| temperature (K) | bonds left from before heating | pieces | outcome |
| --- | --- | --- | --- |
| 300 | 100% | 1 | holds its shape |
| 700 | 100% | 1 | holds its shape |
| 1100 | 100% | 1 | holds its shape |
| 1600 | 100% | 1 | holds its shape |
| 2200 | 85% | 1 | rearranges |

Relaxed (Å):
Ge -5.44 0.03 0.05
Ge -4.11 -1.32 -1.43
Ge -4.05 1.31 1.53
Ge -2.73 -2.78 -0.11
Ge -2.68 -0.16 2.85
Ge -1.33 -1.43 1.32
Ge 0.46 -2.72 2.30
Ge -0.07 0.09 -0.08
Ge 1.33 -1.47 -1.26
Ge 1.35 -1.37 4.09
Ge 1.25 1.51 1.37
Ge 2.20 -2.75 0.59
Ge 2.67 0.20 2.82
Ge 3.95 -1.34 1.48
H -6.36 0.95 -0.75
H -6.32 -0.90 0.88
H -5.00 -2.10 -2.39
H -3.20 -0.41 -2.26
H -4.90 2.22 2.40
H -3.11 2.18 0.69
H -1.85 -3.66 -0.99
H -3.61 -3.69 0.74
H -1.78 0.65 3.79
H -3.56 -1.08 3.70
H 0.01 -4.12 2.73
H -0.97 0.93 -0.99
H 0.50 -2.30 -2.23
H 2.47 -0.80 -2.02
H 0.23 -0.71 4.90
H 2.24 -2.17 5.03
H 0.30 2.36 2.22
H 2.12 2.45 0.54
H 2.65 -4.16 0.23
H 3.53 1.11 3.69
H 4.94 -2.11 2.34
H 4.71 -0.65 0.34


Gate cut from diamond, C40H58, heated, 1.5 ps at each temperature:

| temperature (K) | bonds left from before heating | pieces | outcome |
| --- | --- | --- | --- |
| 300 | 100% | 1 | holds its shape |
| 700 | 100% | 1 | holds its shape |
| 1100 | 100% | 1 | holds its shape |
| 1600 | 100% | 1 | holds its shape |
| 2200 | 100% | 1 | holds its shape |


Giraffe cut from table salt, Na23Cl23, heated, 1.5 ps at each temperature:

temperature (K)	bonds left from before heating	pieces	outcome
300	100%	1	holds its shape
700	84%	1	rearranges
1100	63%	1	loses its order
1600	40%	1	loses its order
2200	31%	1	loses its order


Letter cut from silicon, H40Si29, heated, 1.5 ps at each temperature:

| temperature (K) | bonds left from before heating | pieces | outcome |
| --- | --- | --- | --- |
| 300 | 100% | 1 | bends but holds |
| 700 | 100% | 1 | holds its shape |
| 1100 | 100% | 1 | bends but holds |
| 1600 | 100% | 1 | bends but holds |
| 2200 | 100% | 1 | holds its shape |


Starfish cut from silicon carbide, C14H42Si14, heated, 1.5 ps at each temperature:

| temperature (K) | bonds left from before heating | pieces | outcome |
| --- | --- | --- | --- |
| 300 | 100% | 1 | holds its shape |
| 700 | 100% | 1 | holds its shape |
| 1100 | 100% | 1 | holds its shape |
| 1600 | 100% | 1 | holds its shape |
| 2200 | 100% | 1 | holds its shape |


Stool cut from calcium oxide, Ca18O18:

Root-mean-square spreads of the atoms along three axes (Å): as cut 3.6 × 3.2 × 3.1, relaxed 4.1 × 3.2 × 1.1

Energy released: 31.5 eV, ±2%

As cut (Å):
O -4.71 -4.73 -7.05
Ca -4.71 -4.72 -4.66
O -4.70 -4.72 -2.35
Ca -4.72 -4.67 -0.02
O -4.65 -4.73 2.36
Ca -4.72 -2.34 2.38
O -4.68 0.03 2.35
O -4.71 2.37 -4.69
Ca -4.69 2.30 -2.37
O -4.71 2.38 0.03
Ca -4.70 2.36 2.34
Ca -4.70 4.69 -4.67
O -4.71 4.70 -2.37
Ca -4.69 4.70 0.01
Ca -2.39 -4.69 2.36
O -2.38 -2.31 2.34
Ca -2.37 0.01 2.36
O -2.35 2.35 2.36
O 0.00 -4.71 2.36
Ca 0.00 -2.33 2.35
O 0.02 0.03 2.39
Ca -0.02 2.34 2.36
Ca 2.35 -4.70 -7.05
O 2.34 -4.70 -4.71
Ca 2.37 -4.69 -2.35
O 2.33 -4.71 0.02
Ca 2.36 -4.70 2.37
O 2.32 -2.35 2.35
Ca 2.35 0.04 2.38
Ca 2.34 2.33 -4.76
O 2.35 2.34 -2.33
Ca 2.34 2.34 -0.02
O 2.34 2.33 2.34
O 2.35 4.68 -4.74
Ca 2.33 4.70 -2.32
O 2.33 4.66 0.03

Relaxed (Å):
O (-2.51, -5.47, -6.84); Ca (-2.61, -5.10, -4.75); O (-2.37, -5.50, -2.62); Ca (-2.28, -5.94, -0.51); O (-2.34, -4.70, 1.29); Ca (-2.28, -2.42, 1.32); O (-2.27, -0.19, 1.48); O (-2.09, 2.88, -4.48); Ca (-2.24, 3.08, -2.29); O (-2.30, 3.54, -0.07); Ca (-2.37, 2.06, 1.60); Ca (-2.19, 5.00, -4.81); O (-2.29, 5.37, -2.64); Ca (-2.27, 5.69, -0.47); Ca (-2.18, -4.74, 3.49); O (-2.25, -2.56, 3.60); Ca (-2.31, -0.30, 3.77); O (-2.18, 1.90, 3.80); O (-0.08, -4.73, 3.45); Ca (0.06, -2.53, 3.64); O (-0.01, -0.27, 3.70); Ca (-0.07, 1.92, 3.80); Ca (-0.53, -5.45, -6.95); O (-0.33, -5.11, -4.89); Ca (-0.18, -5.47, -2.75); O (-0.12, -5.85, -0.61); Ca (0.12, -4.67, 1.23); O (-0.02, -2.42, 1.36); Ca (-0.00, -0.18, 1.42); Ca (0.05, 2.91, -4.44); O (0.04, 3.20, -2.26); Ca (0.07, 3.58, -0.03); O (0.01, 2.07, 1.62); O (-0.05, 5.03, -4.77); Ca (0.05, 5.50, -2.60); O (-0.17, 5.74, -0.42)